Computed forces (±0.2 kcal/mol/Å), one bond to hydrogen stretched or pressed. Atoms in the order of the SMILES, hydrogens last

| molecule | bond | relaxed length (Å) | length (Å) | force on H, away from its neighbour (kcal/mol/Å) | energy above the relaxed shape (kcal/mol) |
| --- | --- | --- | --- | --- | --- |
| CC(=O)[C@H]1C[C@@H]1C1CC1 | C6–H16 | 1.083 | 1.191 | -62.9 | 3.8 |
| COO[C@H]1C[C@H](CO)CO1 | C5–H15 | 1.087 | 1.413 | -105.1 | 23.1 |
| C=C(C)C[C@H](CO)[Si](C)(C)C | C1–H12 | 1.083 | 1.300 | -95.9 | 12.8 |
| COC(=O)C[C@](O)(C#N)CC#N | C10–H20 | 1.088 | 1.415 | -105.1 | 23.2 |
| C=C(C)c1cccc(C(C)C)c1 | C10–H23 | 1.090 | 0.959 | 146.3 | 8.4 |
| CCC(=O)O/N=C\c1ccc(Cl)cc1 | C1–H15 | 1.087 | 1.196 | -61.9 | 3.7 |